Computed positions (Å), relaxed molecules. Atoms in the order of the SMILES, hydrogens last

CC(=O)O[C@H](CC(N)=O)C(=O)O

| atom | x (Å) | y (Å) | z (Å) |
| --- | --- | --- | --- |
| C1 | 2.997 | -1.939 | -0.343 |
| C2 | 2.142 | -0.746 | -0.624 |
| O3 | 2.397 | 0.155 | -1.373 |
| O4 | 0.989 | -0.804 | 0.097 |
| C5 | 0.006 | 0.141 | -0.290 |
| C6 | -1.022 | 0.156 | 0.838 |
| C7 | -1.822 | 1.439 | 0.890 |
| N8 | -2.364 | 1.740 | 2.085 |
| O9 | -1.980 | 2.163 | -0.086 |
| C10 | -0.586 | -0.289 | -1.641 |
| O11 | -0.257 | -1.304 | -2.187 |
| O12 | -1.493 | 0.540 | -2.148 |
| H13 | 3.985 | -1.781 | -0.759 |
| H14 | 2.532 | -2.804 | -0.813 |
| H15 | 3.053 | -2.126 | 0.726 |
| H16 | 0.459 | 1.126 | -0.411 |
| H17 | -1.716 | -0.681 | 0.738 |
| H18 | -0.489 | 0.021 | 1.778 |
| H19 | -2.226 | 1.159 | 2.888 |
| H20 | -2.944 | 2.556 | 2.157 |
| H21 | -1.661 | 1.279 | -1.523 |

C5 [C@H]: H16, C6, C10 anticlockwise seen from O4

CC(=O)Cc1cccc(/C=C\C2CC2)c1

| atom | x (Å) | y (Å) | z (Å) |
| --- | --- | --- | --- |
| C1 | -3.685 | -0.405 | -1.196 |
| C2 | -3.075 | -0.007 | 0.122 |
| O3 | -3.172 | 1.115 | 0.567 |
| C4 | -2.290 | -1.079 | 0.860 |
| C5 | -1.028 | -1.433 | 0.111 |
| C6 | -0.795 | -2.729 | -0.341 |
| C7 | 0.364 | -3.022 | -1.056 |
| C8 | 1.295 | -2.027 | -1.311 |
| C9 | 1.093 | -0.721 | -0.847 |
| C10 | 2.104 | 0.308 | -1.135 |
| C11 | 2.460 | 1.337 | -0.351 |
| C12 | 1.975 | 1.642 | 1.004 |
| C13 | 1.506 | 3.050 | 1.305 |
| C14 | 2.802 | 2.559 | 1.871 |
| C15 | -0.086 | -0.440 | -0.153 |
| H16 | -2.897 | -0.715 | -1.883 |
| H17 | -4.236 | 0.431 | -1.615 |
| H18 | -4.348 | -1.260 | -1.058 |
| H19 | -2.912 | -1.969 | 0.970 |
| H20 | -2.058 | -0.689 | 1.849 |
| H21 | -1.519 | -3.508 | -0.140 |
| H22 | 0.538 | -4.028 | -1.410 |
| H23 | 2.194 | -2.257 | -1.867 |
| H24 | 2.623 | 0.197 | -2.080 |
| H25 | 3.213 | 2.017 | -0.737 |
| H26 | 1.450 | 0.851 | 1.517 |
| H27 | 1.548 | 3.759 | 0.492 |
| H28 | 0.663 | 3.163 | 1.969 |
| H29 | 2.845 | 2.339 | 2.927 |
| H30 | 3.717 | 2.944 | 1.447 |
| H31 | -0.289 | 0.576 | 0.165 |

C10=C11 Z: C9 and C12 on the same side

CSC(=O)/C=C\[C@H](O)F

| atom | x (Å) | y (Å) | z (Å) |
| --- | --- | --- | --- |
| C1 | 2.636 | -1.512 | 1.071 |
| S2 | 1.403 | -1.928 | -0.167 |
| C3 | 0.487 | -0.429 | -0.149 |
| O4 | 0.792 | 0.506 | 0.568 |
| C5 | -0.650 | -0.461 | -1.094 |
| C6 | -1.698 | 0.371 | -1.111 |
| C7 | -2.015 | 1.517 | -0.174 |
| O8 | -1.018 | 2.419 | 0.028 |
| F9 | -2.409 | 0.939 | 1.035 |
| H10 | 2.156 | -1.335 | 2.028 |
| H11 | 3.308 | -2.363 | 1.137 |
| H12 | 3.180 | -0.624 | 0.763 |
| H13 | -0.618 | -1.268 | -1.817 |
| H14 | -2.453 | 0.186 | -1.866 |
| H15 | -2.878 | 2.067 | -0.541 |
| H16 | -0.224 | 1.920 | 0.290 |

C7 [C@H]: H15, O8, F9 anticlockwise seen from C6
C5=C6 Z: C3 and C7 on the same side

CO[C@H](N)CCl

| atom | x (Å) | y (Å) | z (Å) |
| --- | --- | --- | --- |
| C1 | 0.914 | -1.787 | -0.441 |
| O2 | 0.915 | -0.544 | 0.241 |
| C3 | -0.307 | 0.139 | 0.139 |
| N4 | -0.533 | 0.571 | -1.219 |
| C5 | -0.182 | 1.250 | 1.170 |
| Cl6 | -1.675 | 2.220 | 1.228 |
| H7 | 0.165 | -2.458 | -0.011 |
| H8 | 0.708 | -1.652 | -1.501 |
| H9 | 1.901 | -2.216 | -0.304 |
| H10 | -1.140 | -0.517 | 0.415 |
| H11 | 0.097 | 1.329 | -1.454 |
| H12 | -1.478 | 0.910 | -1.330 |
| H13 | 0.636 | 1.915 | 0.907 |
| H14 | -0.020 | 0.839 | 2.161 |

C3 [C@H]: H10, N4, C5 anticlockwise seen from O2

O=C(CF)OC(=O)CB(O)O

| atom | x (Å) | y (Å) | z (Å) |
| --- | --- | --- | --- |
| O1 | -0.460 | -0.647 | -1.256 |
| C2 | -1.246 | 0.193 | -0.935 |
| C3 | -2.304 | 0.817 | -1.811 |
| F4 | -2.250 | 0.282 | -3.063 |
| O5 | -1.342 | 0.723 | 0.313 |
| C6 | -0.354 | 0.346 | 1.241 |
| O7 | -0.716 | -0.105 | 2.286 |
| C8 | 1.059 | 0.576 | 0.842 |
| B9 | 1.837 | -0.810 | 0.721 |
| O10 | 2.856 | -0.874 | -0.168 |
| O11 | 1.554 | -1.871 | 1.517 |
| H12 | -3.284 | 0.631 | -1.372 |
| H13 | -2.136 | 1.893 | -1.863 |
| H14 | 1.148 | 1.151 | -0.074 |
| H15 | 1.525 | 1.130 | 1.659 |
| H16 | 3.286 | -1.731 | -0.160 |
| H17 | 0.827 | -1.705 | 2.124 |

C#CCC(=C)C1CC1

| atom | x (Å) | y (Å) | z (Å) |
| --- | --- | --- | --- |
| C1 | -0.734 | 2.611 | 1.987 |
| C2 | -0.867 | 1.448 | 1.701 |
| C3 | -1.024 | 0.037 | 1.340 |
| C4 | -0.689 | -0.230 | -0.111 |
| C5 | -1.596 | -0.753 | -0.936 |
| C6 | 0.704 | 0.098 | -0.503 |
| C7 | 1.364 | -0.533 | -1.689 |
| C8 | 1.780 | -0.943 | -0.302 |
| H9 | -0.620 | 3.635 | 2.243 |
| H10 | -0.359 | -0.555 | 1.975 |
| H11 | -2.045 | -0.277 | 1.550 |
| H12 | -1.368 | -0.947 | -1.974 |
| H13 | -2.591 | -0.992 | -0.589 |
| H14 | 1.002 | 1.112 | -0.270 |
| H15 | 0.799 | -1.249 | -2.264 |
| H16 | 2.045 | 0.075 | -2.262 |
| H17 | 1.458 | -1.917 | 0.037 |
| H18 | 2.741 | -0.619 | 0.065 |

C=CCC[C@H](F)CCl

| atom | x (Å) | y (Å) | z (Å) |
| --- | --- | --- | --- |
| C1 | 1.631 | -0.089 | -2.817 |
| C2 | 1.691 | 0.003 | -1.489 |
| C3 | 0.752 | -0.687 | -0.552 |
| C4 | -0.071 | 0.312 | 0.259 |
| C5 | -0.996 | -0.367 | 1.239 |
| F6 | -1.894 | -1.168 | 0.529 |
| C7 | -1.855 | 0.581 | 2.050 |
| Cl8 | -0.852 | 1.505 | 3.194 |
| H9 | 2.326 | 0.442 | -3.451 |
| H10 | 0.881 | -0.701 | -3.299 |
| H11 | 2.454 | 0.631 | -1.036 |
| H12 | 1.319 | -1.317 | 0.139 |
| H13 | 0.085 | -1.340 | -1.113 |
| H14 | 0.589 | 0.977 | 0.819 |
| H15 | -0.668 | 0.933 | -0.412 |
| H16 | -0.442 | -1.028 | 1.908 |
| H17 | -2.365 | 1.290 | 1.404 |
| H18 | -2.582 | 0.022 | 2.629 |

C5 [C@H]: H16, F6, C7 anticlockwise seen from C4

C=C/C=C/[C@H](O)F

| atom | x (Å) | y (Å) | z (Å) |
| --- | --- | --- | --- |
| C1 | -0.985 | 2.658 | -0.275 |
| C2 | -1.111 | 1.327 | -0.212 |
| C3 | 0.024 | 0.421 | -0.184 |
| C4 | -0.101 | -0.909 | -0.120 |
| C5 | 1.049 | -1.861 | -0.053 |
| O6 | 1.012 | -2.651 | 1.082 |
| F7 | 2.237 | -1.154 | -0.087 |
| H8 | -1.848 | 3.306 | -0.294 |
| H9 | -0.008 | 3.123 | -0.310 |
| H10 | -2.099 | 0.882 | -0.177 |
| H11 | 1.015 | 0.859 | -0.215 |
| H12 | -1.080 | -1.373 | -0.095 |
| H13 | 1.072 | -2.547 | -0.897 |
| H14 | 0.824 | -2.081 | 1.833 |

C5 [C@H]: H13, O6, F7 anticlockwise seen from C4
C3=C4 E: C2 and C5 on opposite sides